Calculated conformers of C[C@@H]1CCC[C@@H](c2ccccc2)C1 (isolated molecules, atoms numbered as in the SMILES, hydrogens last, ±0.4 kJ/mol)

conformer: shape | ΔE (kJ/mol)
1: C5-C6-C7-C8 129°; C1 on C2 equatorial; C7 on C6 axial | 0.0
2: C5-C6-C7-C8 -4°; C1 on C2 equatorial; C7 on C6 axial | 0.1
3: C5-C6-C7-C8 -122°; C1 on C2 equatorial; C7 on C6 axial | 6.0
4: C5-C6-C7-C8 55° | 15.4
5: C5-C6-C7-C8 69° | 16.0